A relaxed molecule: computed positions (Å); atoms in no particular order

atom x y z
C1 2.985 1.714 -1.551
F2 3.922 2.591 -1.266
H3 -0.893 -0.979 -0.593
H4 -3.005 -2.487 -0.144
Si5 -3.033 -1.904 1.211
O6 2.205 1.570 -0.461
H7 1.071 0.179 -1.544
F8 2.296 2.147 -2.607
C9 1.160 0.673 -0.588
H10 0.501 1.007 1.365
C11 -1.629 -0.706 1.360
C12 0.339 0.468 0.441
H13 -1.471 -0.169 2.292
C14 -0.771 -0.462 0.355
H15 -4.329 -1.228 1.427
H16 -2.914 -2.982 2.213
F17 3.564 0.567 -1.908

Bonds of each atom but hydrogen, with their lengths:
C1: F2 1.315, O6 1.348, F8 1.333, F17 1.334
F2: C1 1.315
Si5: H4 1.475, C11 1.852, H15 1.478, H16 1.477
O6: C1 1.348, C9 1.383
F8: C1 1.333
C9: O6 1.383, H7 1.080, C12 1.332
C11: Si5 1.852, H13 1.087, C14 1.344
C12: C9 1.332, H10 1.082, C14 1.451
C14: H3 1.087, C11 1.344, C12 1.451
F17: C1 1.334

Double bonds: C9=C12, C11=C14

SMILES: FC(F)(F)O/C=C/C=C/[SiH3]

Atoms in the order of the SMILES: F17, C1, F2, F8, O6, C9, C12, C14, C11, Si5